Calculated bond dissociation enthalpy by substituent (gas phase, 298.15 K, from a machine-learned potential, ±0.5 kcal/mol):

{"substituent": "cyclopropyl", "molecule": "CC(C)N1CCN(C2CC2)CC1", "product": "CC(C)N1[CH]CN(C2CC2)CC1 + [H]", "bond_dissociation_enthalpy_kcal_per_mol": 92.1}
{"substituent": "methyl", "molecule": "CC(C)N1CCN(C)CC1", "product": "CC(C)N1[CH]CN(C)CC1 + [H]", "bond_dissociation_enthalpy_kcal_per_mol": 92.0}
{"substituent": "tert-butyl", "molecule": "CC(C)N1CCN(C(C)(C)C)CC1", "product": "CC(C)N1[CH]CN(C(C)(C)C)CC1 + [H]", "bond_dissociation_enthalpy_kcal_per_mol": 92.1}
{"substituent": "hydroxymethyl", "molecule": "CC(C)N1CCN(CO)CC1", "product": "CC(C)N1[CH]CN(CO)CC1 + [H]", "bond_dissociation_enthalpy_kcal_per_mol": 91.9}
{"substituent": "benzyl", "molecule": "CC(C)N1CCN(Cc2ccccc2)CC1", "product": "CC(C)N1[CH]CN(Cc2ccccc2)CC1 + [H]", "bond_dissociation_enthalpy_kcal_per_mol": 88.5}